Enthalpies of isomers, computed (isolated molecules, 298.15 K):

C9H10N2O3 (±0.6 kcal/mol):

isomer: enthalpy above the lowest of these (kcal/mol)
COC(=O)NC(=O)Nc1ccccc1: 0.0
NCOC(=O)c1cccc(C(N)=O)c1: 6.1
NC(=O)c1cccc(NC(=O)CO)c1: 9.1
COC(=O)c1cc(NC(C)=O)ccn1: 18.0
COC(=O)C[C@](N)(C#N)c1ccco1: 51.0
CC(=O)Nc1cccc([N+](=O)[O-])c1C: 80.4
CC(=O)CNc1cccc([N+](=O)[O-])c1: 92.6
COC/N=C/c1ccc([N+](=O)[O-])cc1: 114.4

C11H9N5O2 (±0.3 kcal/mol):

C=COC(=O)c1ccc(/C=N/c2nnn[nH]2)cc1: 0.0
C=COC(=O)c1ccc(/C=N\c2nnn[nH]2)cc1: 7.4

C10H13N (±0.5 kcal/mol):

c1cc(C2CCCC2)ccn1 ((4-pyridyl)cyclopentane): 0.0
c1ccc([C@H]2CCNC2)cc1: 4.5
C=Cc1ncccc1C(C)C: 9.9
C=Cc1ccncc1C(C)C: 11.8
C=CN(C)Cc1ccccc1: 18.7
c1ccc(C[C@H]2CCN2)cc1: 20.3
N#C[C@H]1C[C@H]1/C=C/C1CCC1: 52.6

C6H7F3O4 (±0.2 kcal/mol):

O=C(/C=C/[C@H](O)OC(F)(F)F)CO: 0.0
O=C(/C=C\[C@H](O)OC(F)(F)F)CO: 1.6

C10H9N7O2 (±0.3 kcal/mol):

O=C(c1nnn[nH]1)[C@H](/C=N/O)/N=N/c1ccccc1: 0.0
O=C(c1nnn[nH]1)[C@H](/C=N\O)/N=N/c1ccccc1: 0.8

C10H18F3NOS (±0.3 kcal/mol):

CS[C@H]1CC[C@H](N(C)[C@H](C)C(F)(F)F)CO1: 0.0
CS[C@H]1CC[C@H](N(C)[C@@H](C)C(F)(F)F)CO1: 1.8
CS[C@H]1CC[C@@H](N(C)[C@H](C)C(F)(F)F)CO1: 2.2

C16H17N (±0.3 kcal/mol):

Cc1ccc(C/C=C/c2ccc(N)cc2)cc1: 0.0
Cc1ccc(C/C=C\c2ccc(N)cc2)cc1: 1.6

C16H18BN3O4 (±1 kcal/mol):

COCn1cccc1COc1cnc2nc(B(O)O)c(C)cc2c1: 0.0
Cn1cnc2c(CC#CC3CCC3)cc(C[N+](=O)[O-])c(B(O)O)c21: 82.5